## Computed geometry (isolated molecules, Å, at the energy minimum)

### N=C(O)CCc1ccccc1, C9H11NO

22
C9H11NO
N -0.8674 -2.3441 1.3156
C 0.2806 -2.1428 0.8199
O 0.6919 -2.9026 -0.2222
C 1.3223 -1.1395 1.2154
C 1.6543 -0.1625 0.0774
C 0.4556 0.6466 -0.3353
C -0.3466 0.2415 -1.4009
C -1.4870 0.9596 -1.7446
C -1.8411 2.0942 -1.0240
C -1.0464 2.5092 0.0396
C 0.0927 1.7887 0.3793
H -1.0484 -1.6969 2.0742
H -0.0364 -3.5081 -0.4066
H 2.2252 -1.6820 1.5003
H 0.9644 -0.5908 2.0854
H 2.4496 0.5008 0.4186
H 2.0369 -0.7258 -0.7726
H -0.0752 -0.6445 -1.9600
H -2.0986 0.6321 -2.5735
H -2.7268 2.6530 -1.2907
H -1.3111 3.3946 0.6004
H 0.7116 2.1193 1.2045

Rotational constants (GHz): 2.054, 0.728, 0.671

### CO[C@H]1CCN(SC)C(=O)C1, C7H13NO2S

24
C7H13NO2S
C 0.9711 -2.4856 0.9211
O -0.0292 -1.7200 0.2838
C 0.3466 -1.2460 -0.9979
C -0.9004 -0.6648 -1.6279
C -1.4473 0.4554 -0.7644
N -0.4171 1.4402 -0.4057
S -0.9803 2.8810 0.2967
C -0.8871 2.4793 2.0474
C 0.9181 1.1222 -0.2524
O 1.6959 1.8441 0.3381
C 1.3979 -0.1529 -0.9184
H 1.8249 -1.8755 1.2227
H 0.5196 -2.9195 1.8081
H 1.3228 -3.2896 0.2677
H 0.7288 -2.0833 -1.5936
H -0.6534 -0.2913 -2.6228
H -1.6655 -1.4332 -1.7310
H -1.8730 0.0367 0.1491
H -2.2359 0.9882 -1.2904
H -1.4693 1.5887 2.2723
H -1.3192 3.3296 2.5730
H 0.1509 2.3522 2.3405
H 2.2910 -0.4689 -0.3851
H 1.7102 0.1130 -1.9308

Rotational constants (GHz): 1.578, 0.666, 0.625

### C=C(CO/C=C/C=O)OC(F)(F)F, C7H7F3O3

20
C7H7F3O3
C 1.3275 -0.1892 1.9875
C 0.7952 0.5881 1.0565
C -0.0429 0.1452 -0.0994
O -0.1934 -1.2595 -0.0431
C -0.9263 -1.8096 -1.0199
C -1.5333 -1.1955 -2.0475
C -2.2830 -2.0168 -2.9915
O -2.8734 -1.5803 -3.9555
O 0.8996 1.9692 0.9533
C 1.6007 2.6674 1.8730
F 1.5286 3.9395 1.5344
F 1.1072 2.5289 3.1006
F 2.8824 2.3131 1.9115
H 1.9241 0.1905 2.7987
H 1.1471 -1.2484 1.9187
H -1.0198 0.6334 -0.0513
H 0.4389 0.4383 -1.0359
H -0.9909 -2.8825 -0.8946
H -1.5030 -0.1308 -2.2217
H -2.2854 -3.1010 -2.7737

Rotational constants (GHz): 2.168, 0.257, 0.239

### C1CCS[C@H]2CCCCN[C@H]2CC1, C11H21NS

34
C11H21NS
C -2.1302 2.2267 -0.8273
C -1.5845 1.5570 -2.0853
C -0.0964 1.7131 -2.3660
S 1.0334 1.1410 -1.0670
C 0.3797 -0.5315 -0.7439
C 1.5097 -1.5607 -0.8285
C 2.5235 -1.5637 0.3169
C 1.9520 -2.1304 1.6173
C 1.1708 -1.1245 2.4654
N 0.5150 -0.1110 1.6544
C -0.3679 -0.5979 0.5987
C -1.7193 0.1253 0.6388
C -1.6912 1.6608 0.5312
H -1.8891 3.2927 -0.8553
H -3.2201 2.1600 -0.8827
H -1.8438 0.4968 -2.0760
H -2.1141 1.9741 -2.9465
H 0.1532 2.7695 -2.4808
H 0.1506 1.2165 -3.3053
H -0.3153 -0.7546 -1.5560
H 2.0313 -1.4015 -1.7731
H 1.0542 -2.5566 -0.8773
H 2.9195 -0.5590 0.4771
H 3.3618 -2.1902 0.0080
H 2.7556 -2.5344 2.2350
H 1.3110 -2.9794 1.3675
H 1.8599 -0.5978 3.1274
H 0.4685 -1.6795 3.1041
H 0.0328 0.5484 2.2472
H -0.5978 -1.6601 0.7697
H -2.3679 -0.2956 -0.1338
H -2.1759 -0.1546 1.5913
H -0.6970 2.0269 0.7767
H -2.3718 2.0744 1.2779

Rotational constants (GHz): 1.231, 0.547, 0.438

### C1CCS[C@H]2CCCCN[C@@H]2CC1, C11H21NS

34
C11H21NS
C -0.2111 -3.2458 0.4491
C -0.9874 -2.8058 -0.7864
C -2.2295 -1.9560 -0.5602
S -1.9985 -0.3645 0.2848
C -0.5465 0.3243 -0.5871
C -0.8679 1.7313 -1.1018
C -0.7584 2.8488 -0.0614
C 0.6493 3.4360 0.0137
C 1.7148 2.4804 0.5274
N 1.7177 1.1948 -0.1697
C 0.6936 0.2670 0.3230
C 1.3094 -1.1298 0.4685
C 0.4937 -2.1597 1.2696
H -0.8794 -3.8019 1.1122
H 0.5446 -3.9600 0.1115
H -1.3175 -3.7038 -1.3161
H -0.3156 -2.2954 -1.4783
H -2.7199 -1.7720 -1.5165
H -2.9404 -2.4888 0.0737
H -0.3756 -0.3076 -1.4590
H -0.1840 1.9577 -1.9215
H -1.8756 1.7024 -1.5158
H -1.0815 2.4924 0.9216
H -1.4455 3.6514 -0.3320
H 0.6475 4.3185 0.6577
H 0.9312 3.7694 -0.9879
H 2.6942 2.9395 0.3880
H 1.5737 2.3357 1.6094
H 2.6251 0.7683 -0.0497
H 0.3744 0.5820 1.3275
H 1.5624 -1.5153 -0.5244
H 2.2604 -0.9834 0.9863
H 1.1708 -2.6754 1.9532
H -0.2282 -1.6348 1.8908

Rotational constants (GHz): 1.229, 0.512, 0.404

### CC(=O)Cc1ncccc1C1CC1, C11H13NO

26
C11H13NO
C -1.8188 0.1399 2.9007
C -1.5233 0.9091 1.6433
O -2.3979 1.3350 0.9200
C -0.0524 1.1093 1.3077
C 0.4973 -0.1531 0.6901
N 1.0705 -1.0150 1.5342
C 1.5495 -2.1595 1.0379
C 1.4705 -2.4955 -0.3035
C 0.8637 -1.5982 -1.1733
C 0.3637 -0.3949 -0.6891
C -0.2979 0.6070 -1.5673
C -0.0054 0.6704 -3.0366
C 0.5120 1.7510 -2.1298
H -2.8623 -0.1580 2.9204
H -1.6090 0.7832 3.7571
H -1.1588 -0.7231 2.9803
H 0.5090 1.3065 2.2193
H 0.0301 1.9469 0.6191
H 2.0131 -2.8282 1.7512
H 1.8670 -3.4365 -0.6560
H 0.7682 -1.8351 -2.2238
H -1.3037 0.8708 -1.2695
H 0.7203 -0.0166 -3.4454
H -0.8240 0.9096 -3.6974
H 1.5714 1.7510 -1.9194
H 0.0472 2.7241 -2.1702

Rotational constants (GHz): 0.954, 0.781, 0.485